Enthalpies of isomers, calculated (gas phase, 298.15 K)

C10H15NO (±0.01 eV)

| isomer | relative enthalpy (eV) |
| --- | --- |
| C=C[C@H](C#N)OC/C=C\C(C)C | 0.040 |
| C=C[C@H](C#N)OC/C=C/C(C)C | 0.000 |

C12H26N2SSi (±0.011 eV)

| isomer | relative enthalpy (eV) |
| --- | --- |
| CN(C)[C@H]1CC[C@H]([Si](C)(C)C)[C@H]2SCN[C@@H]21 | 0.000 |
| CN(C)[C@H]1CC[C@H]([Si](C)(C)C)[C@H]2SCN[C@H]21 | 0.070 |
| CN(C)[C@H]1CC[C@H]([Si](C)(C)C)[C@@H]2SCN[C@@H]21 | 0.027 |
| CN(C)[C@H]1CC[C@@H]([Si](C)(C)C)[C@H]2SCN[C@H]21 | 0.213 |

C9H9BrCl2 (±0.02 eV)

| isomer | relative enthalpy (eV) |
| --- | --- |
| Clc1ccc([C@H](Cl)CCBr)cc1 | 0.000 |
| ClCC[C@H](Br)c1ccc(Cl)cc1 | 0.003 |

C12H12O (±0.01 eV)

| isomer | relative enthalpy (eV) |
| --- | --- |
| C=C(/C=C\C(C)=O)c1ccccc1 | 0.227 |
| C=C(/C=C/C(C)=O)c1ccccc1 | 0.000 |

C14H33N2PSi (±0.012 eV)

| isomer | relative enthalpy (eV) |
| --- | --- |
| C[C@H]([P@@](C)C[Si](C)(C)C)[C@]1(N)CCC[C@@H]1N(C)C | 0.066 |
| C[C@H]([P@@](C)C[Si](C)(C)C)[C@]1(N)CCC[C@H]1N(C)C | 0.033 |
| C[C@H]([P@](C)C[Si](C)(C)C)[C@]1(N)CCC[C@H]1N(C)C | 0.014 |
| C[C@H]([P@](C)C[Si](C)(C)C)[C@]1(N)CCC[C@@H]1N(C)C | 0.000 |

C12H15ClN2O2S (±0.03 eV)

| isomer | relative enthalpy (eV) |
| --- | --- |
| COc1ccccc1C(=O)[C@H]1[C@H](S)NCN[C@H]1Cl | 0.000 |
| Clc1ccncc1O[C@H]1CNC[C@@H]2SCOC[C@H]12 | 0.434 |